Geometry and vibrations (computed, gas phase, Å, at the energy minimum)

c1c[nH]c(S[C@@H]2CCCOC2)n1, C8H12N2OS

Harmonic vibrations (cm^-1): 27, 51, 89, 142, 195, 234, 265, 321, 370, 416, 464, 493, 495, 530, 612, 631, 697, 731, 748, 842, 864, 881, 898, 909, 923, 957, 969, 1036, 1055, 1089, 1095, 1127, 1135, 1149, 1170, 1215, 1232, 1234, 1255, 1316, 1326, 1338, 1359, 1369, 1392, 1395, 1419, 1453, 1483, 1492, 1493, 1497, 1512, 1561, 2976, 2980, 3020, 3048, 3096, 3096, 3110, 3112, 3114, 3263, 3290, 3674
Zero-point energy: 524.7 kJ/mol
Entropy at 298.15 K (vibrations below 60 cm^-1 counted as 60): 431.7 J/(mol K)
Rotational constants (GHz): 2.247, 0.457, 0.434

24
C8H12N2OS
C 0.8500 -1.8149 -3.1005
C -0.3788 -2.3181 -3.4042
N -1.2551 -1.6645 -2.5620
C -0.5205 -0.8054 -1.8046
S -1.2945 0.2150 -0.6153
C 0.2021 0.9749 0.0928
C 0.9270 0.0424 1.0592
C 0.1138 -0.1519 2.3337
C -0.2976 1.1941 2.9037
O -1.0169 1.9642 1.9506
C -0.2208 2.2435 0.8179
N 0.7570 -0.8674 -2.0986
H 1.7987 -2.0722 -3.5360
H -0.7085 -3.0534 -4.1136
H -2.2488 -1.7924 -2.5118
H 0.8404 1.2210 -0.7543
H 1.1484 -0.9024 0.5668
H 1.8856 0.5112 1.3047
H -0.7840 -0.7314 2.1147
H 0.6921 -0.7028 3.0769
H -0.9588 1.0824 3.7598
H 0.5903 1.7572 3.2217
H -0.8096 2.8930 0.1740
H 0.6885 2.7779 1.1243

CC(=O)NC[C@@H](C#N)C(=O)NCC=O, C8H11N3O3

Harmonic vibrations (cm^-1): 47, 65, 71, 84, 85, 113, 129, 140, 163, 172, 199, 294, 316, 330, 340, 404, 437, 460, 530, 540, 596, 628, 652, 684, 709, 755, 810, 870, 894, 908, 1000, 1014, 1022, 1066, 1099, 1115, 1138, 1156, 1247, 1284, 1290, 1304, 1323, 1356, 1381, 1401, 1408, 1413, 1445, 1482, 1498, 1500, 1564, 1602, 1727, 1753, 1792, 2293, 2947, 3060, 3060, 3072, 3080, 3111, 3134, 3143, 3162, 3464, 3654
Zero-point energy: 514.3 kJ/mol
Entropy at 298.15 K (vibrations below 60 cm^-1 counted as 60): 512.4 J/(mol K)
Rotational constants (GHz): 0.886, 0.604, 0.424

25
C8H11N3O3
C 1.7490 -0.1938 -2.5120
C 1.5975 0.0586 -1.0401
O 1.6159 1.1870 -0.5636
N 1.4107 -1.0416 -0.2645
C 1.2834 -0.9652 1.1706
C -0.1489 -1.2288 1.6606
C -0.1684 -1.1428 3.1229
N -0.1293 -1.0627 4.2757
C -1.2544 -0.3259 1.0886
O -2.3899 -0.7504 1.0010
N -0.8970 0.9387 0.7667
C -1.8677 1.7444 0.0783
C -2.0549 1.3442 -1.3682
O -1.4019 0.4977 -1.9239
H 0.7913 0.0201 -2.9831
H 2.4935 0.4905 -2.9076
H 2.0341 -1.2194 -2.7360
H 1.3885 -1.9401 -0.7115
H 1.9434 -1.6948 1.6380
H 1.6197 0.0228 1.4771
H -0.4520 -2.2401 1.3871
H 0.0769 1.1434 0.5692
H -2.8344 1.6673 0.5764
H -1.5624 2.7915 0.1037
H -2.8428 1.8992 -1.9056

COCOC(=O)OCC(N)=O, C5H9NO5

Harmonic vibrations (cm^-1): 29, 62, 71, 78, 111, 140, 207, 238, 297, 324, 389, 426, 481, 525, 530, 562, 650, 690, 722, 797, 875, 896, 953, 1043, 1060, 1092, 1111, 1140, 1188, 1197, 1225, 1275, 1293, 1342, 1373, 1415, 1449, 1482, 1488, 1502, 1520, 1527, 1640, 1774, 1850, 3034, 3077, 3105, 3112, 3164, 3167, 3172, 3548, 3707
Zero-point energy: 413.5 kJ/mol
Entropy at 298.15 K (vibrations below 60 cm^-1 counted as 60): 450.7 J/(mol K)
Rotational constants (GHz): 1.638, 0.775, 0.597

20
C5H9NO5
C 0.2778 1.4277 -2.2392
O 0.8019 1.1875 -0.9353
C 1.7626 0.1898 -0.9169
O 1.2020 -1.0925 -1.2046
C 0.3369 -1.6217 -0.3228
O -0.3629 -2.5481 -0.5965
O 0.3943 -0.9880 0.8589
C -0.6217 -1.3151 1.8125
C -1.5043 -0.1183 2.1139
N -1.2968 0.9828 1.3625
O -2.3437 -0.2105 2.9878
H 1.0770 1.7331 -2.9164
H -0.2130 0.5385 -2.6318
H -0.4435 2.2318 -2.1419
H 2.2198 0.1978 0.0656
H 2.5002 0.3274 -1.7068
H -1.2366 -2.1282 1.4371
H -0.1313 -1.6216 2.7315
H -1.8613 1.7881 1.5621
H -0.5573 1.0396 0.6803